## Computed bond dissociation enthalpies of CN=C(CCc1ccccc1)C(=O)O (isolated molecules, 298.15 K, some bonds left out, from a machine-learned potential, ±2 kJ/mol)

bond: radicals formed; bond dissociation enthalpy (kJ/mol)
C-N: [CH3] (methyl radical) + [N]=C(CCc1ccccc1)C(=O)O; 331.6
C-C: CN=[C]C(=O)O + [CH2]Cc1ccccc1; 395.5
C-C: [CH2]C(=NC)C(=O)O + [CH2]c1ccccc1 (benzyl radical); 287.7
C-C: [CH2]CC(=NC)C(=O)O + [c]1ccccc1 (phenyl radical); 440.5
C-C: CN=[C]CCc1ccccc1 + O=[C]O; 381.7
C-O: CN=C([C]=O)CCc1ccccc1 + [OH] (hydroxyl radical); 467.5
C-H: [CH2]N=C(CCc1ccccc1)C(=O)O + [H] (hydrogen atom); 361.8
C-H: CN=C([CH]Cc1ccccc1)C(=O)O + [H] (hydrogen atom); 381.5
C-H: CN=C(C[CH]c1ccccc1)C(=O)O + [H] (hydrogen atom); 377.9
C-H: CN=C(CCc1[c]cccc1)C(=O)O + [H] (hydrogen atom); 472.9
C-H: CN=C(CCc1c[c]ccc1)C(=O)O + [H] (hydrogen atom); 471.8
C-H: CN=C(CCc1cc[c]cc1)C(=O)O + [H] (hydrogen atom); 472.9